Reaction enthalpies from bond strengths (calculated, gas phase, 298.15 K, bond dissociation enthalpies in kJ/mol, ±2 kJ/mol):

CC#CC(N)C(=O)NC + C → CC#CC(NC)C(=O)NC + [H][H]
Broken: N-H in CC#CC(N)C(=O)NC 424.1, C-H in C 438.0
Formed: N-C in CC#CC(NC)C(=O)NC 348.5, H-H in [H][H] 435.4
ΔH = 862.1 - 783.9 = 78.2 kJ/mol

C1CC(C2CC2)C1 + Br → BrC1(C2CC2)CCC1 + [H][H]
Broken: C-H in C1CC(C2CC2)C1 404.0, Br-H in Br 364.7
Formed: C-Br in BrC1(C2CC2)CCC1 294.8, H-H in [H][H] 435.4
ΔH = 768.7 - 730.2 = 38.5 kJ/mol